A relaxed molecule, calculated positions (Å). Atoms in the order of the SMILES, hydrogens last

CS(=O)(=O)OC/C=C\CO:

C1: at (1.807, -1.475, -0.146)
S2: at (1.865, 0.049, 0.725)
O3: at (3.095, 0.124, 1.425)
O4: at (1.473, 1.098, -0.168)
O5: at (0.748, -0.125, 1.826)
C6: at (-0.593, 0.391, 1.561)
C7: at (-1.334, -0.504, 0.626)
C8: at (-1.740, -0.176, -0.604)
C9: at (-1.529, 1.137, -1.303)
O10: at (-0.517, 1.019, -2.290)
H11: at (1.980, -2.278, 0.563)
H12: at (0.840, -1.567, -0.631)
H13: at (2.607, -1.438, -0.882)
H14: at (-0.501, 1.407, 1.197)
H15: at (-1.044, 0.398, 2.550)
H16: at (-1.513, -1.509, 0.989)
H17: at (-2.230, -0.939, -1.198)
H18: at (-2.440, 1.419, -1.828)
H19: at (-1.293, 1.936, -0.601)
H20: at (0.322, 1.033, -1.814)